**Geometry, computed (gas phase, Å, at the energy minimum)**

23
C9H11FO2
C 0.3548 0.1010 2.0848
H -0.1160 2.1417 0.0756
H 2.1666 -0.7042 1.3421
O 0.2312 1.2471 2.4593
C -0.4163 0.6096 -1.3522
H 0.8742 2.2824 -1.3774
H 0.7867 -1.0313 0.3144
H 0.3194 -1.8589 2.9553
C -0.4244 0.0752 -2.5985
C -0.3686 -1.0410 2.7422
C 1.6351 0.9279 0.0709
H -2.9153 -1.3293 -0.9660
H -1.8255 -1.4667 -3.4656
F 2.5451 0.4738 -0.8860
H 2.1488 1.6800 0.6673
H -1.1193 -1.4193 2.0470
C 0.4652 1.5788 -0.6541
C -1.5095 -0.8600 -2.6361
H -0.8506 -0.7030 3.6539
C 1.2581 -0.2608 0.9265
H 0.2623 0.3179 -3.3897
O -1.4255 0.0636 -0.6060
C -2.0765 -0.8246 -1.4078
SMILES: CC(=O)C[C@@H](F)Cc1ccco1